A relaxed molecule: calculated positions (bohr); atoms in no particular order

atom x y z
C1 -2.038 1.944 -2.801
C2 -2.187 1.170 -0.033
C3 1.027 -0.124 2.690
C4 3.034 -1.950 3.515
O5 -3.299 3.701 -3.564
H6 0.779 1.548 3.866
O7 3.191 -4.038 2.103
O8 4.374 -1.542 5.294
H9 0.524 -0.874 -3.535
H10 -4.017 0.251 0.207
H11 1.884 -3.896 0.824
N12 -0.243 -0.609 0.719
N13 -0.491 0.545 -4.270
H14 -2.180 2.897 1.092
H15 -0.355 0.979 -6.110

SMILES: NC(=O)C/N=C/C(=O)O